Conformers of OB(O)[C@H](Cl)CCc1ccc(F)cc1 (calculated, isolated molecules, atoms numbered as in the SMILES, hydrogens last, ±0.4 kJ/mol)

conformer,shape,energy above the lowest (kJ/mol)
1,H15-O1-B2-O3 -1°; O1-B2-O3-H16 -180°; O1-B2-C4-Cl5 178°; B2-C4-C6-C7 -175°; C4-C6-C7-C8 59°,0.0
2,H15-O1-B2-O3 179°; O1-B2-O3-H16 173°; O1-B2-C4-Cl5 -17°; B2-C4-C6-C7 68°; C4-C6-C7-C8 -62°,14.8
3,H15-O1-B2-O3 -4°; O1-B2-O3-H16 5°; O1-B2-C4-Cl5 -11°; B2-C4-C6-C7 71°; C4-C6-C7-C8 -61°,23.6